# Conformers (calculated, gas phase, atoms numbered as in the SMILES, hydrogens last, from a machine-learned potential, ±0.4 kJ/mol)

## O=C(NB(O)O)c1ncnc(Cl)n1

conformer: shape | ΔE (kJ/mol)
- 1: O1-C2-N3-B4 0°; C2-N3-B4-O5 0°; N3-B4-O5-H15 0°; N3-B4-O6-H16 180°; O1-C2-C7-N8 2°; hydrogen bond O5-H···O1 1.90 Å | 0.0
- 2: O1-C2-N3-B4 1°; C2-N3-B4-O5 179°; N3-B4-O5-H15 -180°; N3-B4-O6-H16 0°; O1-C2-C7-N8 179°; hydrogen bond O6-H···O1 1.91 Å | 0.4
- 3: O1-C2-N3-B4 -179°; C2-N3-B4-O5 -178°; N3-B4-O5-H15 -179°; N3-B4-O6-H16 -178°; O1-C2-C7-N8 84° | 46.9

## O=C(NB(O)O)c1nnc(C#CO)nc1CCl

- 1: O1-C2-N3-B4 -1°; C2-N3-B4-O5 180°; N3-B4-O5-H19 180°; N3-B4-O6-H20 0°; O1-C2-C7-N8 -171°; hydrogen bond O6-H···O1 1.90 Å | 0.0
- 2: O1-C2-N3-B4 1°; C2-N3-B4-O5 0°; N3-B4-O5-H19 0°; N3-B4-O6-H20 180°; O1-C2-C7-N8 169°; hydrogen bond O5-H···O1 1.90 Å | 0.6
- 3: O1-C2-N3-B4 165°; C2-N3-B4-O5 174°; N3-B4-O5-H19 174°; N3-B4-O6-H20 175°; O1-C2-C7-N8 124° | 49.8
- 4: O1-C2-N3-B4 165°; C2-N3-B4-O5 -11°; N3-B4-O5-H19 174°; N3-B4-O6-H20 174°; O1-C2-C7-N8 126° | 50.4

## O=C(NB(O)OB(O)O)N1CCCCC[C@@H]1O

- 1: O1-C2-N3-B4 -3°; C2-N3-B4-O5 -1°; N3-B4-O5-H19 2°; N3-B4-O6-B7 0°; B4-O6-B7-O8 -180°; hydrogen bond N3-H···O9 2.06 Å; hydrogen bond O5-H···O1 1.83 Å; hydrogen bond O17-H···O1 1.91 Å | 0.0
- 2: O1-C2-N3-B4 -14°; C2-N3-B4-O5 -178°; N3-B4-O5-H19 179°; N3-B4-O6-B7 49°; B4-O6-B7-O8 151°; hydrogen bond O9-H···O1 1.69 Å | 8.1
- 3: O1-C2-N3-B4 -3°; C2-N3-B4-O5 0°; N3-B4-O5-H19 2°; N3-B4-O6-B7 158°; B4-O6-B7-O8 -33°; hydrogen bond O5-H···O1 1.83 Å; hydrogen bond O17-H···O1 2.13 Å | 21.9
- 4: O1-C2-N3-B4 -16°; C2-N3-B4-O5 177°; N3-B4-O5-H19 178°; N3-B4-O6-B7 45°; B4-O6-B7-O8 -21°; hydrogen bond O8-H···O1 1.69 Å; hydrogen bond O17-H···O1 1.95 Å | 25.1
- 5: O1-C2-N3-B4 -1°; C2-N3-B4-O5 -1°; N3-B4-O5-H19 1°; N3-B4-O6-B7 -156°; B4-O6-B7-O8 -150°; hydrogen bond O5-H···O1 1.82 Å | 43.1

## O=C(NC#C[C@@H]1CC[C@@H]2COCS[C@H]2CC1)c1ccccc1

- 1: O1-C2-N3-C4 160°; O1-C2-C17-C18 139°; C8 on C9 equatorial; C15 on C14 equatorial | 0.0
- 2: O1-C2-N3-C4 1°; O1-C2-C17-C18 22°; C8 on C9 equatorial; C15 on C14 equatorial | 1.6
- 3: O1-C2-N3-C4 -162°; O1-C2-C17-C18 35°; C8 on C9 equatorial; C15 on C14 equatorial | 4.6
- 4: O1-C2-N3-C4 0°; O1-C2-C17-C18 -22°; C8 on C9 equatorial; C15 on C14 equatorial | 5.6
- 5: O1-C2-N3-C4 -160°; O1-C2-C17-C18 36°; C8 on C9 equatorial; C15 on C14 equatorial | 5.9

## O=C(NC#C[C@@H]1CC[C@H]2COCS[C@@H]2CC1)c1ccccc1

- 1: O1-C2-N3-C4 0°; O1-C2-C17-C18 22°; C8 on C9 equatorial; C15 on C14 equatorial | 0.0
- 2: O1-C2-N3-C4 0°; O1-C2-C17-C18 157°; C8 on C9 equatorial; C15 on C14 equatorial | 0.3
- 3: O1-C2-N3-C4 -162°; O1-C2-C17-C18 33°; C8 on C9 equatorial; C15 on C14 equatorial | 0.6
- 4: O1-C2-N3-C4 161°; O1-C2-C17-C18 145°; C8 on C9 equatorial; C15 on C14 equatorial | 1.1
- 5: O1-C2-N3-C4 -1°; O1-C2-C17-C18 156°; C8 on C9 equatorial; C15 on C14 equatorial | 1.2

## O=C(NC#C[C@@H]1CC[C@H]2COCS[C@H]2CC1)c1ccccc1

- 1: O1-C2-N3-C4 -159°; O1-C2-C17-C18 40°; C8 on C9 axial; C15 on C14 equatorial | 0.0
- 2: O1-C2-N3-C4 0°; O1-C2-C17-C18 155°; C8 on C9 axial; C15 on C14 equatorial | 2.5
- 3: O1-C2-N3-C4 0°; O1-C2-C17-C18 -22°; C8 on C9 axial; C15 on C14 equatorial | 3.3
- 4: O1-C2-N3-C4 0°; O1-C2-C17-C18 157°; C8 on C9 axial; C15 on C14 equatorial | 3.4
- 5: O1-C2-N3-C4 -160°; O1-C2-C17-C18 33°; C8 on C9 axial; C15 on C14 equatorial | 4.2